## Reaction energies (computed, isolated molecules, 298.15 K, ±0.7 kcal/mol)

reaction: type; reaction enthalpy (kcal/mol); ΔG (kcal/mol); log10 K
CN(CS(C)(=O)=O)C(=O)CC#N + O (water) -> CN(CS(C)(=O)=O)C(=O)CC(N)=O: addition of water to the C≡N bond; -22.1; -9.9; 7.3
CN(CS(C)(=O)=O)C(=O)CC#N + ClCl (chlorine) -> CN(CS(C)(=O)=O)C(=O)C(Cl)C#N + Cl (hydrogen chloride): chlorination of a saturated carbon; -19.7; -19.1; 14.0